Spiral of single atoms of Ca, Ca29, calculated

Start (Å):
Ca (-0.62, 1.28, 0.04); Ca (-2.21, -0.06, -0.05); Ca (-1.62, -2.18, 0.05); Ca (0.27, -3.15, 0.06); Ca (2.20, -2.85, 0.08); Ca (3.85, -1.22, 0.05); Ca (4.33, 0.87, 0.03); Ca (3.65, 2.89, -0.04); Ca (2.04, 4.37, -0.06); Ca (-0.06, 5.19, -0.05); Ca (-2.09, 5.01, 0.03); Ca (-4.00, 4.07, 0.10); Ca (-5.34, 2.50, -0.02); Ca (-6.23, 0.42, 0.07); Ca (-6.28, -1.73, -0.08); Ca (-5.62, -3.73, -0.03); Ca (-4.31, -5.45, 0.03); Ca (-2.39, -6.48, 0.05); Ca (-0.49, -7.19, 0.07); Ca (1.82, -7.27, -0.09); Ca (3.93, -6.61, -0.04); Ca (5.67, -5.44, -0.02); Ca (7.11, -3.68, -0.00); Ca (7.90, -1.99, -0.08); Ca (8.31, 0.30, -0.05); Ca (8.17, 2.45, 0.03); Ca (7.47, 4.53, 0.02); Ca (6.18, 6.25, -0.07); Ca (4.66, 7.89, 0.05)

Relaxed: Ca29
Energy released: 10322 kJ/mol, ±2%